**Conformers (calculated, isolated molecules, atoms numbered as in the SMILES, hydrogens last, ±0.004 eV)**

**CO[C@H]1CCC=C[C@H]1CC#N**

conformer: shape, relative energy (eV)
1: C1-O2-C3-C4 166°; C7-C8-C9-C10 -61°, 0.000
2: C1-O2-C3-C4 79°; C7-C8-C9-C10 -60°, 0.003
3: C1-O2-C3-C4 72°; C7-C8-C9-C10 57°, 0.032
4: C1-O2-C3-C4 156°; C7-C8-C9-C10 -157°, 0.035
5: C1-O2-C3-C4 82°; C7-C8-C9-C10 -154°, 0.092

**CO[C@H]1CCC=C[C@@H]1CC#N**

1: C1-O2-C3-C4 79°; C7-C8-C9-C10 -63°, 0.000
2: C1-O2-C3-C4 76°; C7-C8-C9-C10 62°, 0.015
3: C1-O2-C3-C4 70°; C7-C8-C9-C10 174°, 0.079
4: C1-O2-C3-C4 90°; C7-C8-C9-C10 -178°, 0.105
5: C1-O2-C3-C4 -49°; C7-C8-C9-C10 -59°, 0.118

**CS(=O)(=O)[C@H](O)[C@@H](O)CC(F)F**

1: C1-S2-C5-O6 -48°; S2-C5-O6-H17 -87°; S2-C5-C7-O8 78°; C5-C7-O8-H19 -67°; C5-C7-C9-C10 -179°; hydrogen bond O6-H···O8 2.10 Å; hydrogen bond O8-H···O3 2.05 Å, 0.000
2: C1-S2-C5-O6 -50°; S2-C5-O6-H17 -87°; S2-C5-C7-O8 77°; C5-C7-O8-H19 -64°; C5-C7-C9-C10 82°; hydrogen bond O6-H···O8 2.09 Å; hydrogen bond O8-H···O3 2.03 Å, 0.054
3: C1-S2-C5-O6 72°; S2-C5-O6-H17 45°; S2-C5-C7-O8 75°; C5-C7-O8-H19 48°; C5-C7-C9-C10 178°; hydrogen bond O6-H···O4 2.28 Å; hydrogen bond O8-H···O6 2.20 Å, 0.137
4: C1-S2-C5-O6 69°; S2-C5-O6-H17 45°; S2-C5-C7-O8 72°; C5-C7-O8-H19 73°; C5-C7-C9-C10 -59°; hydrogen bond O6-H···O4 2.28 Å, 0.180
5: C1-S2-C5-O6 -46°; S2-C5-O6-H17 -97°; S2-C5-C7-O8 82°; C5-C7-O8-H19 -68°; C5-C7-C9-C10 -47°; hydrogen bond O6-H···O8 2.05 Å; hydrogen bond O8-H···O3 2.07 Å, 0.186